Relaxed molecules: computed positions (Å); atoms in no particular order

atom x y z
C1 -0.557 0.873 -2.360
H2 2.778 0.351 -0.328
H3 -1.279 1.856 -0.675
C4 -1.108 -1.679 1.047
H5 -0.546 -1.233 -0.901
C6 -1.017 -1.557 2.509
C7 -0.351 -1.026 0.146
C8 0.760 1.274 -0.269
O9 -0.322 -0.768 3.117
C10 1.751 0.224 -0.637
H11 -1.852 -2.379 0.686
H12 1.612 -0.275 -1.587
C13 -0.334 1.746 -1.208
C14 0.726 -0.073 0.437
H15 1.122 2.073 0.361
H16 -1.657 -2.262 3.067
H17 1.055 -0.046 1.462
N18 -0.714 0.173 -3.266
H19 -0.069 2.728 -1.600

SMILES: N#CC[C@@H]1C[C@@H]1/C=C\C=O


atom x y z
C1 3.492 0.927 -1.693
H2 -2.446 0.799 -1.867
H3 1.944 2.438 -2.115
H4 -0.871 -2.119 4.090
C5 3.597 -0.488 -1.342
C6 -0.370 1.221 -1.856
H7 -2.109 1.754 0.590
C8 -1.807 0.360 2.182
C9 -1.170 -1.464 0.201
H10 -1.346 -0.592 4.538
N11 3.653 -1.609 -1.066
C12 -1.526 0.277 -1.606
H13 1.071 -0.401 -1.394
H14 4.045 1.097 -2.618
C15 -1.450 -0.942 2.542
H16 -0.918 -2.187 -0.565
C17 -1.526 -0.169 -0.165
O18 -0.539 2.385 -2.159
C19 0.991 0.643 -1.673
H20 -0.861 -2.866 1.794
N21 -1.474 -1.342 3.879
H22 -1.417 -0.591 -2.259
C23 2.076 1.397 -1.846
C24 -1.133 -1.852 1.533
H25 3.996 1.513 -0.921
H26 -2.062 1.076 2.952
C27 -1.838 0.738 0.849

SMILES: N#CC/C=C/C(=O)Cc1ccc(N)cc1


atom x y z
H1 -1.344 0.422 1.675
C2 0.350 -1.837 0.504
F3 1.172 3.949 -1.168
H4 1.351 2.162 0.706
N5 0.335 -0.398 0.676
H6 -1.588 -0.583 -1.108
H7 0.239 1.028 2.217
H8 -0.278 2.186 0.063
C9 0.744 1.870 -0.152
H10 1.167 -2.089 -0.170
C11 -0.303 0.156 1.859
C12 -0.930 -2.397 -0.058
H13 2.282 2.326 -1.601
C14 0.799 0.370 -0.346
H15 0.641 2.343 -2.260
O16 -2.146 -1.878 0.489
H17 -2.471 -2.116 -1.602
C18 1.246 2.578 -1.389
O19 1.243 -0.116 -1.378
H20 -0.929 -3.475 -0.185
H21 0.542 -2.295 1.475
H22 -0.286 -0.599 2.640
C23 -1.834 -1.612 -0.887

SMILES: CN(C[C@@H]1CO1)C(=O)CCF